A relaxed molecule, computed positions (pm). Atoms in the order of the SMILES, hydrogens last

# O=C[C@@H]1C[C@H]1/C=C\CF

O1: at (-373.0, -44.6, 11.7)
C2: at (-271.1, -24.3, -50.0)
C3: at (-164.9, 68.4, -7.9)
C4: at (-83.8, 136.2, -115.3)
C5: at (-21.4, 25.0, -37.5)
C6: at (79.3, 57.7, 65.1)
C7: at (183.7, -14.6, 106.3)
C8: at (230.7, -149.0, 61.9)
F9: at (159.4, -199.7, -45.4)
H10: at (-251.1, -77.2, -145.2)
H11: at (-183.1, 121.5, 84.3)
H12: at (-110.7, 116.5, -218.1)
H13: at (-51.2, 237.0, -94.6)
H14: at (-11.0, -69.3, -88.4)
H15: at (64.9, 153.9, 113.2)
H16: at (245.8, 27.4, 184.5)
H17: at (335.5, -143.9, 31.7)
H18: at (222.1, -221.0, 143.6)